**Geometry and vibrations (computed, gas phase, Å, at the energy minimum)**

CSCc1cnn(C(F)(F)OC(F)(F)F)n1, C6H6F5N3OS

22
CSCc1cnn(C(F)(F)OC(F)(F)F)n1 C6H6F5N3OS
C -1.6477 -0.3460 2.0991
H -0.8900 3.4629 -1.0780
C 1.2872 0.6669 -2.1643
F 0.0924 -3.2852 1.7953
C 2.0926 -0.2939 0.1437
N 0.1278 -0.9161 -0.6849
H -0.7476 1.8370 -0.3872
F -0.7168 0.5773 1.8876
H -1.2746 2.0477 -2.0749
C 1.1891 -0.1609 -0.9341
H 2.2718 0.5636 -2.6173
H 0.5402 0.3404 -2.8854
N 1.5871 -1.1286 1.0349
H 3.0513 0.1681 0.2981
C -0.5216 -2.2611 1.2338
S 1.0895 2.4366 -1.8358
O -1.1037 -1.5830 2.2951
F -2.4867 -0.3164 1.0759
C -0.6258 2.4300 -1.2899
F -1.4477 -2.7064 0.4023
F -2.2960 -0.0438 3.2017
N 0.4291 -1.4893 0.4841

Vibrational wavenumbers, cm⁻¹: 16, 34, 43, 78, 78, 113, 131, 161, 182, 197, 252, 287, 332, 354, 368, 384, 422, 478, 533, 568, 628, 644, 660, 681, 726, 746, 749, 776, 787, 867, 886, 926, 980, 981, 1004, 1048, 1131, 1173, 1193, 1215, 1238, 1256, 1272, 1281, 1313, 1340, 1362, 1364, 1433, 1448, 1466, 1476, 1489, 1569, 3051, 3070, 3129, 3143, 3155, 3275
Zero-point energy: 87.1 kcal/mol
Entropy at 298.15 K (vibrations below 60 cm^-1 counted as 60): 519.4 J/(mol K)
Rotational constants (GHz): 0.757, 0.349, 0.284

CSCc1nc(CNc2nccc([C@H](C)C(=O)O)n2)n[nH]1, C12H16N6O2S

37
CSCc1nc(CNc2nccc([C@H](C)C(=O)O)n2)n[nH]1 C12H16N6O2S
O -2.3921 1.7652 -1.5556
N 2.0356 -0.7022 -1.1147
C -3.1651 1.4683 -0.5087
H -1.6566 -0.8575 -0.5208
H -1.4575 1.6032 -1.3060
H 2.7827 -3.1073 -0.2894
H 0.8572 2.1665 3.6131
H 2.8003 2.2325 -0.2935
H -0.0686 -2.3918 -2.7447
C -1.1391 1.3143 1.0499
C -0.7923 1.5488 2.3704
C -2.4856 0.7640 0.6656
H 0.7545 -1.1315 1.2106
C -2.3475 -0.7263 0.3118
C 1.3720 0.1532 -1.9411
H 0.7782 2.1257 -2.4117
C 1.4846 -1.8713 -1.3897
H 0.3050 -2.1715 2.5803
N 1.8501 2.1516 -0.6104
H -1.4958 1.4055 3.1755
H 1.9939 -2.1016 2.0395
H -3.3181 -1.1323 0.0335
C 1.6249 1.6287 -1.9415
H -1.9653 -1.2846 1.1651
N 1.4042 2.1594 1.6417
H 2.5112 1.8601 -2.5292
N -0.2594 1.5038 0.0577
N 0.5519 -1.7113 -2.3441
N 0.4570 -0.4097 -2.7057
C 0.5128 1.9731 2.6049
H -3.1660 0.8714 1.5075
O -4.3488 1.6744 -0.5135
C 0.9648 1.9258 0.3934
C 1.7729 -3.1474 -0.6915
C 0.9561 -2.0746 1.7143
S 0.5904 -3.4774 0.6450
H 1.6977 -3.9973 -1.3681

Vibrational wavenumbers, cm⁻¹: 19, 33, 41, 50, 56, 65, 74, 101, 119, 128, 146, 178, 212, 214, 228, 251, 267, 276, 305, 331, 365, 387, 401, 415, 465, 508, 548, 564, 617, 629, 665, 687, 697, 710, 722, 750, 761, 776, 782, 803, 807, 820, 841, 861, 868, 938, 980, 997, 1004, 1006, 1009, 1018, 1048, 1075, 1086, 1105, 1120, 1143, 1162, 1170, 1216, 1245, 1262, 1266, 1286, 1312, 1316, 1333, 1361, 1369, 1385, 1399, 1404, 1439, 1458, 1462, 1470, 1478, 1484, 1486, 1500, 1505, 1506, 1545, 1568, 1589, 1627, 1636, 1827, 3042, 3045, 3073, 3075, 3103, 3123, 3127, 3134, 3134, 3139, 3146, 3173, 3221, 3432, 3642, 3664
Zero-point energy: 183.6 kcal/mol
Entropy at 298.15 K (vibrations below 60 cm^-1 counted as 60): 621.0 J/(mol K)
Rotational constants (GHz): 0.355, 0.236, 0.226

CSCc1nc(S(=O)(=O)N[C@H]2CCCCC[C@H]3SCCC[C@@H]32)ns1, C15H25N3O2S4

49
CSCc1nc(S(=O)(=O)N[C@H]2CCCCC[C@H]3SCCC[C@@H]32)ns1 C15H25N3O2S4
C -1.3021 -1.8326 -2.9398
C -2.5704 -0.4645 -0.0225
C 0.4079 1.9841 5.9357
C -1.1360 0.0319 0.1145
H -0.0738 1.0236 6.1036
C -3.3070 0.1559 -1.2176
H -0.1389 -1.6309 -0.7460
N 1.2703 3.0926 1.0876
C -0.2120 -2.9081 -2.8992
H -0.1016 -3.3068 -1.8877
C 1.1637 0.0328 -0.9616
H -1.7006 1.4843 4.0584
S -2.1820 0.7678 -2.5021
S -0.8057 3.2277 5.4625
H 1.0728 1.1242 -0.9964
H -2.2367 3.1103 3.5967
C 2.0829 -0.3947 -2.1098
C -0.3174 2.5341 2.8571
C 2.1646 -1.8961 -2.4029
H -0.7535 -0.2406 1.0989
H 2.1140 -2.4608 -1.4669
H 1.1837 1.8818 5.1815
H -3.8672 1.0370 -0.9069
N 0.5361 1.5570 2.6694
H 1.2981 -0.9604 0.9289
H -2.5530 -1.5517 -0.1279
H -3.1332 -0.2514 0.8872
H 0.8505 2.3325 6.8656
S -0.0104 3.8481 1.7954
H 1.0603 -1.8047 -4.2636
H -0.5712 -3.7443 -3.5017
C 1.3978 1.9322 1.6813
C 1.1705 -2.4906 -3.4174
H 1.6426 -3.3863 -3.8245
O 3.4842 1.4597 0.2389
S 2.6433 0.7699 1.1509
H 3.0724 -0.0290 -1.8375
H -2.1780 -2.1925 -2.3933
C -0.8698 -0.4750 -2.3903
H -0.1310 -0.0686 -3.0790
O 3.1318 0.1329 2.3241
H 3.1635 -2.0820 -2.7991
N 1.8033 -0.3330 0.3200
C -0.2443 -0.5652 -0.9779
H -1.6227 -1.6821 -3.9724
H -4.0159 -0.5492 -1.6479
H 1.8119 0.1442 -3.0201
H -1.1126 1.1239 0.0541
C -1.3790 2.5125 3.8997

Vibrational wavenumbers, cm⁻¹: 13, 17, 23, 28, 47, 65, 80, 87, 108, 115, 124, 146, 155, 179, 186, 208, 214, 237, 256, 274, 281, 293, 311, 321, 332, 345, 362, 388, 403, 442, 445, 462, 468, 478, 519, 535, 567, 593, 612, 633, 652, 686, 707, 714, 723, 732, 750, 767, 807, 825, 828, 849, 866, 873, 879, 905, 921, 943, 950, 974, 976, 983, 1004, 1012, 1031, 1043, 1066, 1083, 1098, 1123, 1124, 1124, 1138, 1149, 1176, 1183, 1204, 1222, 1236, 1242, 1247, 1257, 1276, 1280, 1289, 1297, 1297, 1308, 1317, 1344, 1352, 1365, 1366, 1376, 1380, 1381, 1385, 1390, 1397, 1400, 1412, 1420, 1427, 1458, 1460, 1473, 1484, 1488, 1488, 1490, 1492, 1494, 1506, 1508, 1510, 1519, 3009, 3015, 3022, 3023, 3026, 3030, 3033, 3035, 3047, 3049, 3057, 3062, 3066, 3068, 3074, 3076, 3079, 3085, 3096, 3102, 3108, 3130, 3144, 3154, 3582
Zero-point energy: 253.6 kcal/mol
Entropy at 298.15 K (vibrations below 60 cm^-1 counted as 60): 697.5 J/(mol K)
Rotational constants (GHz): 0.282, 0.117, 0.096

CSCc1nc(S(=O)(=O)N[C@H]2CCCCC[C@@H]3SCCC[C@H]23)ns1, C15H25N3O2S4

49
CSCc1nc(S(=O)(=O)N[C@H]2CCCCC[C@@H]3SCCC[C@H]23)ns1 C15H25N3O2S4
H 3.2052 1.5700 0.8649
H -4.5543 -1.8371 -0.5123
H 2.3392 -2.3079 -0.5107
C -4.7386 -1.9071 3.1889
H 3.9240 1.3047 -1.5028
H 0.5355 -3.3591 0.7023
H -5.5165 -1.9148 3.9484
H 2.9523 0.8574 -3.6331
C 1.7253 -1.6724 0.1349
N -2.3122 -0.4641 1.4937
C -3.3245 -0.5457 0.6643
H 1.9285 2.7095 1.2513
H 3.2466 3.6614 -0.4363
S -3.5934 0.9405 -0.1458
O -0.5933 0.5755 3.6928
H 2.2546 -1.6439 1.0910
H 1.5767 -1.0585 -2.4897
H -3.5314 -2.6463 0.6895
C -1.8149 0.8028 1.4284
C 1.2349 0.9178 0.3557
H 0.1741 -3.0795 -1.7308
C 2.2851 2.0248 0.4835
H 4.0252 2.7953 -2.3796
H 1.6917 3.3223 -1.1359
C 1.7385 -0.2722 -0.5046
H 0.4689 1.7522 -2.0931
C -4.1516 -1.7715 0.4970
S -0.6730 -0.8449 -1.7544
N -2.3445 1.6877 0.6202
C 1.0598 -0.3080 -1.8817
O -0.2453 2.6331 2.3242
H 0.8850 -0.4759 1.9470
C 2.4039 1.5903 -3.0356
H 0.4839 0.8358 -3.5703
H 2.1953 2.4270 -3.7063
C 0.3686 -2.3559 0.3023
H -0.2741 -1.8326 1.0109
N 0.8484 0.5049 1.7206
H -4.0803 -1.0581 3.3525
C 3.3145 2.1108 -1.9139
H 0.3388 1.3305 -0.1165
C -0.3785 -2.4660 -1.0157
S -5.5858 -1.7840 1.6043
H -4.1691 -2.8318 3.2471
S -0.4076 1.2274 2.4421
C 1.0447 1.0097 -2.6494
H -1.3595 -2.9197 -0.8759
C 2.6043 2.8449 -0.7685
H 2.7948 -0.0795 -0.6950

Vibrational wavenumbers, cm⁻¹: 16, 25, 32, 52, 61, 69, 73, 109, 115, 128, 148, 176, 180, 182, 205, 213, 235, 243, 253, 276, 285, 300, 317, 323, 332, 342, 348, 384, 408, 428, 438, 450, 456, 500, 518, 541, 569, 603, 623, 645, 651, 687, 700, 714, 720, 730, 749, 767, 789, 830, 832, 837, 864, 880, 883, 908, 920, 928, 952, 969, 982, 982, 1011, 1020, 1033, 1044, 1064, 1079, 1101, 1111, 1126, 1129, 1133, 1144, 1170, 1189, 1200, 1207, 1221, 1242, 1243, 1270, 1276, 1283, 1289, 1298, 1312, 1320, 1325, 1353, 1354, 1363, 1365, 1370, 1382, 1390, 1394, 1399, 1404, 1409, 1421, 1424, 1436, 1457, 1462, 1468, 1473, 1487, 1490, 1491, 1494, 1495, 1511, 1512, 1518, 1520, 3008, 3016, 3017, 3022, 3031, 3031, 3034, 3036, 3038, 3043, 3049, 3054, 3057, 3062, 3067, 3076, 3081, 3085, 3089, 3100, 3108, 3126, 3143, 3155, 3618
Zero-point energy: 254.0 kcal/mol
Entropy at 298.15 K (vibrations below 60 cm^-1 counted as 60): 686.8 J/(mol K)
Rotational constants (GHz): 0.304, 0.133, 0.117

CSCc1ncsc1C(=O)N[C@H]1[C@H](N)[C@H]1Oc1ccccc1, C15H17N3O2S2

39
CSCc1ncsc1C(=O)N[C@H]1[C@H](N)[C@H]1Oc1ccccc1 C15H17N3O2S2
C 0.9519 2.9728 -1.7998
H -0.1520 -0.1868 -1.4098
C 1.4307 0.2568 2.0814
C -2.0381 -1.1899 -1.4922
H -0.1718 -1.6683 0.4825
C -4.1640 -1.5903 -1.8671
H 2.0750 -1.4571 -2.9264
S 0.3399 -2.5185 -1.6391
H 2.6956 -2.6469 -1.7701
C -1.8388 -0.6048 1.0385
S -4.2160 -1.2407 -0.1935
H 2.1476 -0.7551 4.3602
H -0.3633 -0.4614 3.1826
O -2.4171 0.0574 1.8890
N 2.1973 -1.5259 3.7093
C 1.6187 2.0013 -1.0687
H 1.7106 -2.3080 4.1258
C -0.6275 -1.0076 -1.9466
C -0.0561 2.1562 0.6696
C 1.1063 1.5892 0.1606
H -1.6290 3.5559 0.3106
N -0.5572 -1.0245 1.1651
H 1.3514 3.2887 -2.7532
O 1.8078 0.5841 0.7804
H 2.1925 -1.0430 -1.1924
H 1.6328 1.0242 2.8216
H 2.5324 1.5514 -1.4313
H -0.4701 1.8331 1.6129
H 1.9630 -1.7837 1.6146
H -0.7451 4.2922 -1.8835
H -0.6279 -0.7936 -3.0130
C 1.6205 -1.1741 2.4436
C -0.2233 3.5395 -1.3110
C 1.9857 -1.8352 -1.9101
H -5.0618 -1.8414 -2.4101
C -2.5175 -1.0143 -0.2149
N -2.9876 -1.5241 -2.4261
C 0.2205 -0.6368 2.2902
C -0.7159 3.1292 -0.0798

Vibrational wavenumbers, cm⁻¹: 24, 30, 54, 64, 68, 79, 90, 92, 112, 130, 144, 153, 180, 190, 196, 224, 234, 259, 278, 306, 332, 353, 356, 393, 422, 448, 485, 518, 534, 584, 609, 619, 626, 663, 706, 716, 721, 741, 767, 771, 784, 787, 805, 834, 842, 845, 853, 872, 905, 913, 929, 982, 984, 990, 998, 1001, 1016, 1020, 1043, 1057, 1090, 1103, 1107, 1128, 1162, 1167, 1174, 1193, 1216, 1230, 1255, 1270, 1277, 1286, 1321, 1326, 1348, 1357, 1359, 1362, 1387, 1439, 1475, 1480, 1491, 1494, 1496, 1530, 1552, 1591, 1639, 1648, 1664, 1712, 3040, 3064, 3125, 3127, 3134, 3138, 3145, 3184, 3187, 3192, 3200, 3210, 3218, 3228, 3449, 3516, 3603
Zero-point energy: 191.3 kcal/mol
Entropy at 298.15 K (vibrations below 60 cm^-1 counted as 60): 640.8 J/(mol K)
Rotational constants (GHz): 0.286, 0.205, 0.189

CSCc1ncsc1C(=O)N[C@H]1[C@@H](N)[C@H]1Oc1ccccc1, C15H17N3O2S2

39
CSCc1ncsc1C(=O)N[C@H]1[C@@H](N)[C@H]1Oc1ccccc1 C15H17N3O2S2
H 4.1306 1.0158 4.2726
C -1.2970 0.8590 -2.9620
H -1.7575 -0.2456 2.9533
C 2.9570 1.6126 2.5699
H 1.0145 -0.3334 -4.0060
C 0.8179 0.5431 2.3388
N 0.1546 -2.2525 0.9547
C -0.2925 1.4834 -2.0492
H -3.1153 -1.3032 1.0833
H 0.0737 -3.1370 0.4744
H -2.3586 0.7048 -6.0088
O -0.3271 0.4482 1.5941
O -3.9493 -0.6944 -1.0660
H -1.4361 -2.6607 2.3916
C -2.2094 0.5957 -4.9459
C 1.7713 1.4469 1.8731
H 2.4288 -0.5858 5.0862
N -1.2426 1.1850 -4.2973
H 2.6474 -0.4234 -3.3141
H 1.5719 1.9949 0.9636
C -2.0646 -1.1228 0.9240
C -1.0414 -1.9454 1.6766
C -2.7630 -0.5139 -1.3015
C 1.7494 0.1844 -3.3956
C -2.3178 0.0040 -2.6192
H -0.7198 1.6830 -1.0672
C 1.0511 -0.1923 3.4964
H 0.9627 -2.2836 1.5603
S -3.2575 -0.3705 -4.0032
H 0.0429 2.4191 -2.4922
C -1.2660 -0.4863 2.0187
H 1.9978 1.1382 -3.8549
C 2.2507 -0.0144 4.1860
C 3.2051 0.8832 3.7319
S 1.1469 0.4278 -1.7157
N -1.7702 -0.7515 -0.4148
H 0.3162 -0.8933 3.8631
H 3.6936 2.3130 2.2025
H -0.7987 -0.7321 -0.7014

Vibrational wavenumbers, cm⁻¹: 8, 34, 41, 41, 51, 63, 78, 89, 96, 118, 154, 165, 180, 193, 221, 235, 237, 275, 290, 304, 324, 377, 390, 420, 452, 502, 515, 526, 583, 601, 618, 637, 660, 668, 671, 703, 719, 733, 761, 765, 779, 786, 799, 816, 832, 835, 848, 862, 869, 892, 901, 969, 978, 979, 996, 998, 1015, 1025, 1044, 1053, 1096, 1104, 1114, 1143, 1164, 1171, 1183, 1192, 1206, 1243, 1256, 1263, 1279, 1284, 1307, 1329, 1351, 1358, 1361, 1377, 1388, 1437, 1455, 1464, 1473, 1485, 1491, 1531, 1552, 1583, 1638, 1652, 1659, 1713, 3049, 3066, 3102, 3128, 3143, 3143, 3149, 3184, 3191, 3204, 3210, 3214, 3224, 3226, 3504, 3521, 3610
Zero-point energy: 191.5 kcal/mol
Entropy at 298.15 K (vibrations below 60 cm^-1 counted as 60): 642.6 J/(mol K)
Rotational constants (GHz): 0.457, 0.151, 0.124